Conformers (computed, gas phase, atoms numbered as in the SMILES, hydrogens last, machine-learned potential, ±0.1 kcal/mol)

**NC(=O)N1CNC[C@@H]2CC[C@H]3O[C@@H]3C[C@@H]21**

conformer: shape, ΔE (kcal/mol)
1: H16-N1-C2-O3 -146°; N1-C2-N4-C5 29°, 0.00
2: H16-N1-C2-O3 146°; N1-C2-N4-C5 -175°, 0.25
3: H16-N1-C2-O3 -146°; N1-C2-N4-C5 174°, 3.33
4: H16-N1-C2-O3 147°; N1-C2-N4-C5 -3°, 3.40
5: H16-N1-C2-O3 147°; N1-C2-N4-C5 -32°, 4.58

**O=C(CCC(=O)[N+](=O)[O-])C(F)F**

1: O1-C2-C3-C4 0°; C2-C3-C4-C5 68°; C3-C4-C5-O6 12°; C4-C5-N7-O8 -9°; O1-C2-C10-F11 -129°, 0.00
2: O1-C2-C3-C4 0°; C2-C3-C4-C5 180°; C3-C4-C5-O6 0°; C4-C5-N7-O8 0°; O1-C2-C10-F11 -121°, 1.12
3: O1-C2-C3-C4 7°; C2-C3-C4-C5 66°; C3-C4-C5-O6 10°; C4-C5-N7-O8 -9°; O1-C2-C10-F11 161°, 1.25
4: O1-C2-C3-C4 17°; C2-C3-C4-C5 -40°; C3-C4-C5-O6 138°; C4-C5-N7-O8 168°; O1-C2-C10-F11 -113°, 1.36

**CC(C)CC(O)(O)c1ccc(Cl)cc1**

1: C1-C2-C4-C5 -171°; C2-C4-C5-O6 171°; C4-C5-O6-H24 -180°; C4-C5-O7-H25 -53°; C4-C5-C8-C9 -108°, 0.00
2: C1-C2-C4-C5 -92°; C2-C4-C5-O6 177°; C4-C5-O6-H24 52°; C4-C5-O7-H25 -177°; C4-C5-C8-C9 81°, 0.55
3: C1-C2-C4-C5 -76°; C2-C4-C5-O6 64°; C4-C5-O6-H24 177°; C4-C5-O7-H25 57°; C4-C5-C8-C9 100°, 0.92
4: C1-C2-C4-C5 -169°; C2-C4-C5-O6 -70°; C4-C5-O6-H24 -177°; C4-C5-O7-H25 -57°; C4-C5-C8-C9 -101°, 0.96
5: C1-C2-C4-C5 57°; C2-C4-C5-O6 177°; C4-C5-O6-H24 -178°; C4-C5-O7-H25 -52°; C4-C5-C8-C9 67°, 2.31

**CC(C)c1nc(Nc2nnoc2Cl)cc2ccnnc12**

1: C1-C2-C4-N5 80°; N5-C6-N7-C8 -178°; C6-N7-C8-N9 -6°, 0.00
2: C1-C2-C4-N5 -27°; N5-C6-N7-C8 -169°; C6-N7-C8-N9 105°, 0.21
3: C1-C2-C4-N5 95°; N5-C6-N7-C8 13°; C6-N7-C8-N9 113°, 0.60
4: C1-C2-C4-N5 117°; N5-C6-N7-C8 179°; C6-N7-C8-N9 1°, 1.04
5: C1-C2-C4-N5 -116°; N5-C6-N7-C8 -173°; C6-N7-C8-N9 108°, 1.43

**CP(C)[C@@H]1CC[C@@H](c2ccc(N)cc2)C1=O**

1: C1-P2-C4-C5 -64°; C6-C7-C8-C9 3°; C10-C11-N12-H31 156°, 0.00
2: C1-P2-C4-C5 -174°; C6-C7-C8-C9 -175°; C10-C11-N12-H31 27°, 0.06
3: C1-P2-C4-C5 -176°; C6-C7-C8-C9 -177°; C10-C11-N12-H31 -27°, 0.08
4: C1-P2-C4-C5 -170°; C6-C7-C8-C9 12°; C10-C11-N12-H31 155°, 0.23
5: C1-P2-C4-C5 -77°; C6-C7-C8-C9 102°; C10-C11-N12-H31 26°, 0.68

**CSc1cc2c(cc1[N+](=O)[O-])CCC2**

1: C1-S2-C3-C4 -94°; C7-C8-N9-O10 -49°, 0.00
2: C1-S2-C3-C4 94°; C7-C8-N9-O10 49°, 0.04